## Proton affinity by substituent (computed, isolated molecules, 298.15 K, ±0.02 eV)

substituent      molecule                   product                         proton affinity (eV)
cyano            CC(=O)NCC(N)CC#N           CC(=O)NCC([NH3+])CC#N           9.765
nitro            CC(=O)NCC(N)C[N+](=O)[O-]  CC(=O)NCC([NH3+])C[N+](=O)[O-]  9.800
trifluoromethyl  CC(=O)NCC(N)CC(F)(F)F      CC(=O)NCC([NH3+])CC(F)(F)F      9.894
fluoro           CC(=O)NCC(N)CF             CC(=O)NCC([NH3+])CF             9.959
chloro           CC(=O)NCC(N)CCl            CC(=O)NCC([NH3+])CCl            9.974
bromo            CC(=O)NCC(N)CBr            CC(=O)NCC([NH3+])CBr            10.010
mercapto         CC(=O)NCC(N)CS             CC(=O)NCC([NH3+])CS             10.046
methylsulfonyl   CC(=O)NCC(N)CS(C)(=O)=O    CC(=O)NCC([NH3+])CS(C)(=O)=O    10.108
carboxy          CC(=O)NCC(N)CC(=O)O        CC(=O)NCC([NH3+])CC(=O)O        10.119
ethynyl          C#CCC(N)CNC(C)=O           C#CCC([NH3+])CNC(C)=O           10.121
H                CC(=O)NCC(C)N              CC(=O)NCC(C)[NH3+]              10.129
formyl           CC(=O)NCC(N)CC=O           CC(=O)NCC([NH3+])CC=O           10.136
hydroxy          CC(=O)NCC(N)CO             CC(=O)NCC([NH3+])CO             10.148
methyl           CCC(N)CNC(C)=O             CCC([NH3+])CNC(C)=O             10.160
isopropyl        CC(=O)NCC(N)CC(C)C         CC(=O)NCC([NH3+])CC(C)C         10.212
ethyl            CCCC(N)CNC(C)=O            CCCC([NH3+])CNC(C)=O            10.212
methylthio       CSCC(N)CNC(C)=O            CSCC([NH3+])CNC(C)=O            10.219
vinyl            C=CCC(N)CNC(C)=O           C=CCC([NH3+])CNC(C)=O           10.231
acetoxy          CC(=O)NCC(N)COC(C)=O       CC(=O)NCC([NH3+])COC(C)=O       10.252
methoxy          COCC(N)CNC(C)=O            COCC([NH3+])CNC(C)=O            10.264
cyclopropyl      CC(=O)NCC(N)CC1CC1         CC(=O)NCC([NH3+])CC1CC1         10.286
acetyl           CC(=O)CC(N)CNC(C)=O        CC(=O)CC([NH3+])CNC(C)=O        10.287
phenyl           CC(=O)NCC(N)Cc1ccccc1      CC(=O)NCC([NH3+])Cc1ccccc1      10.290
methoxycarbonyl  COC(=O)CC(N)CNC(C)=O       COC(=O)CC([NH3+])CNC(C)=O       10.306
tert-butyl       CC(=O)NCC(N)CC(C)(C)C      CC(=O)NCC([NH3+])CC(C)(C)C      10.325
carbamoyl        CC(=O)NCC(N)CC(N)=O        CC(=O)NCC([NH3+])CC(N)=O        10.335
amino            CC(=O)NCC(N)CN             CC(=O)NCC([NH3+])CN             10.337
hydroxymethyl    CC(=O)NCC(N)CCO            CC(=O)NCC([NH3+])CCO            10.412
dimethylamino    CC(=O)NCC(N)CN(C)C         CC(=O)NCC([NH3+])CN(C)C         10.435
benzyl           CC(=O)NCC(N)CCc1ccccc1     CC(=O)NCC([NH3+])CCc1ccccc1     10.438
acetamido        CC(=O)NCC(N)CNC(C)=O       CC(=O)NCC([NH3+])CNC(C)=O       10.514